Bonds broken and formed, calculated (isolated molecules, 298.15 K, bond dissociation enthalpies in kcal/mol, ±0.5 kcal/mol):

COCCCS(C)(=O)=O + [H][H] (hydrogen) -> CCS(C)(=O)=O + COC (dimethyl ether); broken C-C in COCCCS(C)(=O)=O 86.4, H-H in [H][H] (hydrogen) 104.1; formed C-H in CCS(C)(=O)=O 101.0, C-H in COC (dimethyl ether) 96.1; ΔH 190.5 - 197.1 = -6.6 kcal/mol

COCCCSC + OO (hydrogen peroxide) -> CO (methanol) + CSCCCOO; broken C-O in COCCCSC 83.3, O-O in OO (hydrogen peroxide) 50.1; formed C-O in CO (methanol) 91.8, O-O in CSCCCOO 43.1; ΔH 133.4 - 134.9 = -1.5 kcal/mol